## Electron affinities of radicals, calculated (gas phase, 298.15 K, ±0.02 eV)

| radical | anion | electron affinity (eV) |
| --- | --- | --- |
| [CH2]C(=O)NC=CCCO | [CH2-]C(=O)NC=CCCO | 1.887 |
| [CH2]C(=O)NCC=CC=O | [CH2-]C(=O)NCC=CC=O | 1.959 |
| [CH2]C(=O)NCC=CC#N | [CH2-]C(=O)NCC=CC#N | 2.011 |
| CC(=O)[N]C=CCCO | CC(=O)[N-]C=CCCO | 2.889 |
| CC(=O)[N]CC=CC=O | CC(=O)[N-]CC=CC=O | 3.166 |
| CC(=O)[N]CC=CC#N | CC(=O)[N-]CC=CC#N | 3.279 |